# Computed effects of one substituent (isolated molecules, 298.15 K, from a machine-learned potential, ±0.6 kcal/mol)

## Bond dissociation enthalpy

| substituent | molecule | product | bond dissociation enthalpy (kcal/mol) |
| --- | --- | --- | --- |
| acetyl | CC(=O)Oc1c[nH]c2cc(C(C)=O)ccc12 | CC(=O)Oc1c[nH]c2[c]c(C(C)=O)ccc12 + [H] | 113.2 |
| isopropyl | CC(=O)Oc1c[nH]c2cc(C(C)C)ccc12 | CC(=O)Oc1c[nH]c2[c]c(C(C)C)ccc12 + [H] | 113.3 |
| cyclopropyl | CC(=O)Oc1c[nH]c2cc(C3CC3)ccc12 | CC(=O)Oc1c[nH]c2[c]c(C3CC3)ccc12 + [H] | 113.5 |
| H | CC(=O)Oc1c[nH]c2ccccc12 | CC(=O)Oc1c[nH]c2[c]cccc12 + [H] | 113.6 |
| mercapto | CC(=O)Oc1c[nH]c2cc(S)ccc12 | CC(=O)Oc1c[nH]c2[c]c(S)ccc12 + [H] | 114.0 |
| acetamido | CC(=O)Nc1ccc2c(OC(C)=O)c[nH]c2c1 | CC(=O)Nc1[c]c2[nH]cc(OC(C)=O)c2cc1 + [H] | 114.3 |
| methoxycarbonyl | COC(=O)c1ccc2c(OC(C)=O)c[nH]c2c1 | COC(=O)c1[c]c2[nH]cc(OC(C)=O)c2cc1 + [H] | 114.8 |
| bromo | CC(=O)Oc1c[nH]c2cc(Br)ccc12 | CC(=O)Oc1c[nH]c2[c]c(Br)ccc12 + [H] | 115.0 |
| trifluoromethyl | CC(=O)Oc1c[nH]c2cc(C(F)(F)F)ccc12 | CC(=O)Oc1c[nH]c2[c]c(C(F)(F)F)ccc12 + [H] | 115.2 |
| cyano | CC(=O)Oc1c[nH]c2cc(C#N)ccc12 | CC(=O)Oc1c[nH]c2[c]c(C#N)ccc12 + [H] | 115.5 |
| chloro | CC(=O)Oc1c[nH]c2cc(Cl)ccc12 | CC(=O)Oc1c[nH]c2[c]c(Cl)ccc12 + [H] | 115.5 |
| carboxy | CC(=O)Oc1c[nH]c2cc(C(=O)O)ccc12 | CC(=O)Oc1c[nH]c2[c]c(C(=O)O)ccc12 + [H] | 116.0 |

| substituent | molecule | product | bond dissociation enthalpy (kcal/mol) |
| --- | --- | --- | --- |
| vinyl | C=CC#CCCCl | C=CC#C[CH]CCl + [H] | 85.9 |
| methylthio | CSC#CCCCl | CSC#C[CH]CCl + [H] | 86.4 |
| 4-chlorophenyl | ClCCC#Cc1ccc(Cl)cc1 | ClC[CH]C#Cc1ccc(Cl)cc1 + [H] | 86.5 |
| oxiranyl | ClCCC#CC1CO1 | ClC[CH]C#CC1CO1 + [H] | 88.9 |
| H | C#CCCCl | C#C[CH]CCl + [H] | 89.7 |
| cyanomethyl | N#CCC#CCCCl | N#CCC#C[CH]CCl + [H] | 89.9 |

## Diels-Alder reaction with 1,3-butadiene with C=CC=C

| substituent | molecule | product | reaction enthalpy (kcal/mol) |
| --- | --- | --- | --- |
| 4-methylphenyl | C=CC(NC(C)=O)OC(=O)Cc1ccc(C)cc1 | CC(=O)NC(OC(=O)Cc1ccc(C)cc1)C1CC=CCC1 | -43.1 |
| propynyl | C=CC(NC(C)=O)OC(=O)CC#CC | CC#CCC(=O)OC(NC(C)=O)C1CC=CCC1 | -43.0 |
| carboxy | C=CC(NC(C)=O)OC(=O)CC(=O)O | CC(=O)NC(OC(=O)CC(=O)O)C1CC=CCC1 | -42.2 |
| 2-furyl | C=CC(NC(C)=O)OC(=O)Cc1ccco1 | CC(=O)NC(OC(=O)Cc1ccco1)C1CC=CCC1 | -42.0 |
| trifluoromethoxy | C=CC(NC(C)=O)OC(=O)COC(F)(F)F | CC(=O)NC(OC(=O)COC(F)(F)F)C1CC=CCC1 | -40.9 |
| H | C=CC(NC(C)=O)OC(C)=O | CC(=O)NC(OC(C)=O)C1CC=CCC1 | -40.9 |